**Bond strengths, computed (gas phase, 298.15 K, ±0.4 kcal/mol)**

CC(=O)C=CCCl:

| bond | radicals formed | bond dissociation enthalpy (kcal/mol) |
| --- | --- | --- |
| C-H | CC(=O)[C]=CCCl + [H] | 110.0 |
| C-H | CC(=O)C=[C]CCl + [H] | 107.8 |
| C-C | [CH]=CC(C)=O + [CH2]Cl | 98.6 |
| C-C | C[C]=O + [CH]=CCCl | 96.1 |
| C-H | [CH2]C(=O)C=CCCl + [H] | 95.8 |
| C-C | [CH3] + O=[C]C=CCCl | 84.7 |
| C-H | CC(=O)C=C[CH]Cl + [H] | 80.7 |
| C-Cl | [CH2]C=CC(C)=O + [Cl] | 66.0 |

COC1SCCC1N:

| bond | radicals formed | bond dissociation enthalpy (kcal/mol) |
| --- | --- | --- |
| N-H | COC1SCCC1[NH] + [H] | 101.3 |
| C-H | COC1SC[CH]C1N + [H] | 99.0 |
| C-H | [CH2]OC1SCCC1N + [H] | 97.6 |
| C-H | CO[C]1SCCC1N + [H] | 93.4 |
| C-H | COC1S[CH]CC1N + [H] | 92.2 |
| C-H | COC1SCC[C]1N + [H] | 92.0 |
| C-N | COC1[CH]CCS1 + [NH2] | 87.0 |
| C-O | C[O] + NC1[CH]SCC1 | 81.1 |
| C-O | [CH3] + NC1CCSC1[O] | 80.1 |